## Enthalpies of isomers, calculated (gas phase, 298.15 K)

### C8H11NO (±0.02 eV)

isomer: enthalpy above the lowest of these (eV)
Cc1cccc(OCN)c1: 0.000
CCc1cc(OC)ccn1: 0.166
C=C[C@](O)(C#N)CC(=C)C: 1.294
CC#C[C@](O)(C#N)CCC: 1.870
C=C(C#CC)CO/C=C\N: 2.900

### C6H9Cl2FO (±0.009 eV)

CO[C@H]1C[C@H](F)CC1(Cl)Cl: 0.000
CO[C@H]1C[C@@H](F)CC1(Cl)Cl: 0.015

### C10H9NO5 (±0.03 eV)

O=C(O)CC(=O)Nc1cccc(C(=O)O)c1: 0.000
NC(=O)COC(=O)c1cccc(C(=O)O)c1: 0.276
O=C(O)C[C@H]1C(=O)NC(=O)[C@@H]1c1ccco1: 0.752
CC(=O)OC(=O)Cc1ccc([N+](=O)[O-])cc1: 3.874

### C12H16N2O2S2 (±0.012 eV)

O=S(=O)(c1ccsn1)[C@H]1C[C@H]2NCC[C@@H]3C[C@@]32C1: 0.000
O=S(=O)(c1ccsn1)[C@H]1C[C@@H]2NCC[C@H]3C[C@]32C1: 0.007
O=S(=O)(c1ccsn1)[C@H]1C[C@H]2NCC[C@H]3C[C@]32C1: 0.190
O=S(=O)(c1ccsn1)[C@H]1C[C@H]2NCC[C@H]3C[C@@]32C1: 1.454

### C17H21N3O2S2 (±0.015 eV)

O=C(Nc1cccc(/C=N/[C@]23CCS[C@H]2CNC3)c1)[C@H]1CCOS1: 0.000
O=C(Nc1cccc(/C=N\[C@]23CCS[C@H]2CNC3)c1)[C@@H]1CCOS1: 0.311
O=C(Nc1cccc(/C=N\[C@]23CCS[C@H]2CNC3)c1)[C@H]1CCOS1: 0.338
O=C(Nc1cccc(/C=N/[C@]23CCS[C@@H]2CNC3)c1)[C@H]1CCOS1: 0.452

### C11H22NP (±0.01 eV)

C=C[C@H](N/C=C\P(C)C)C(C)(C)C: 0.000
C=C[C@H](N/C=C/P(C)C)C(C)(C)C: 0.024